Computed conformers (gas phase, atoms numbered as in the SMILES, hydrogens last, ±0.004 eV)

CP(C)[C@@](N)(O)CF:

conformer	shape	ΔE (eV)
1	C1-P2-C4-N5 -161°; P2-C4-N5-H15 177°; P2-C4-O6-H17 76°; P2-C4-C7-F8 -72°	0.000
2	C1-P2-C4-N5 -46°; P2-C4-N5-H15 57°; P2-C4-O6-H17 63°; P2-C4-C7-F8 -63°	0.011
3	C1-P2-C4-N5 -174°; P2-C4-N5-H15 29°; P2-C4-O6-H17 -145°; P2-C4-C7-F8 74°	0.042
4	C1-P2-C4-N5 53°; P2-C4-N5-H15 -72°; P2-C4-O6-H17 -51°; P2-C4-C7-F8 65°	0.068
5	C1-P2-C4-N5 39°; P2-C4-N5-H15 -52°; P2-C4-O6-H17 -87°; P2-C4-C7-F8 171°	0.095

CP(C)C[C@@](N)(O)CC#N:

conformer	shape	ΔE (eV)
1	C1-P2-C4-C5 -164°; P2-C4-C5-N6 -61°; C4-C5-N6-H19 178°; C4-C5-O7-H21 -55°; C4-C5-C8-C9 65°	0.000
2	C1-P2-C4-C5 -90°; P2-C4-C5-N6 61°; C4-C5-N6-H19 63°; C4-C5-O7-H21 -179°; C4-C5-C8-C9 -176°	0.023
3	C1-P2-C4-C5 -156°; P2-C4-C5-N6 -62°; C4-C5-N6-H19 63°; C4-C5-O7-H21 -58°; C4-C5-C8-C9 175°	0.057
4	C1-P2-C4-C5 -156°; P2-C4-C5-N6 -64°; C4-C5-N6-H19 61°; C4-C5-O7-H21 -50°; C4-C5-C8-C9 -56°	0.058
5	C1-P2-C4-C5 -101°; P2-C4-C5-N6 -178°; C4-C5-N6-H19 177°; C4-C5-O7-H21 50°; C4-C5-C8-C9 175°	0.078

CP(C)C[C@@](N)(O)c1ccc(C#N)cc1:

conformer	shape	ΔE (eV)
1	C1-P2-C4-C5 -94°; P2-C4-C5-N6 -176°; C4-C5-N6-H24 -180°; C4-C5-O7-H26 41°; C4-C5-C8-C9 69°	0.000
2	C1-P2-C4-C5 -164°; P2-C4-C5-N6 66°; C4-C5-N6-H24 -168°; C4-C5-O7-H26 -76°; C4-C5-C8-C9 96°	0.055
3	C1-P2-C4-C5 155°; P2-C4-C5-N6 -68°; C4-C5-N6-H24 175°; C4-C5-O7-H26 -71°; C4-C5-C8-C9 -96°	0.057
4	C1-P2-C4-C5 -163°; P2-C4-C5-N6 -61°; C4-C5-N6-H24 -61°; C4-C5-O7-H26 -56°; C4-C5-C8-C9 63°	0.082
5	C1-P2-C4-C5 -92°; P2-C4-C5-N6 58°; C4-C5-N6-H24 -179°; C4-C5-O7-H26 175°; C4-C5-C8-C9 97°	0.092

CS(=O)(=O)[C@@](N)(O)CCN:

conformer	shape	ΔE (eV)
1	C1-S2-C5-N6 -166°; S2-C5-N6-H14 61°; S2-C5-O7-H16 153°; S2-C5-C8-C9 -178°; C5-C8-C9-N10 65°; hydrogen bond O7-H···N10 1.84 Å	0.000
2	C1-S2-C5-N6 66°; S2-C5-N6-H14 63°; S2-C5-O7-H16 89°; S2-C5-C8-C9 -55°; C5-C8-C9-N10 -44°; hydrogen bond O7-H···N10 1.85 Å; hydrogen bond N10-H···O4 2.22 Å	0.030
3	C1-S2-C5-N6 -64°; S2-C5-N6-H14 -69°; S2-C5-O7-H16 117°; S2-C5-C8-C9 -162°; C5-C8-C9-N10 72°; hydrogen bond O7-H···N10 1.83 Å	0.078
4	C1-S2-C5-N6 -55°; S2-C5-N6-H14 -103°; S2-C5-O7-H16 57°; S2-C5-C8-C9 56°; C5-C8-C9-N10 47°; hydrogen bond N6-H···N10 2.14 Å; hydrogen bond N10-H···O3 2.27 Å	0.128
5	C1-S2-C5-N6 -159°; S2-C5-N6-H14 176°; S2-C5-O7-H16 151°; S2-C5-C8-C9 -178°; C5-C8-C9-N10 65°; hydrogen bond O7-H···N10 1.87 Å	0.149

CS(=O)(=O)[C@@](N)(O)CCc1ccccc1:

conformer	shape	ΔE (eV)
1	C1-S2-C5-N6 178°; S2-C5-N6-H19 55°; S2-C5-O7-H21 -53°; S2-C5-C8-C9 -178°; C5-C8-C9-C10 -179°	0.000
2	C1-S2-C5-N6 72°; S2-C5-N6-H19 -176°; S2-C5-O7-H21 48°; S2-C5-C8-C9 -160°; C5-C8-C9-C10 -65°	0.025
3	C1-S2-C5-N6 -161°; S2-C5-N6-H19 -86°; S2-C5-O7-H21 -118°; S2-C5-C8-C9 178°; C5-C8-C9-C10 177°; hydrogen bond N6-H···O4 2.29 Å	0.029
4	C1-S2-C5-N6 -54°; S2-C5-N6-H19 -74°; S2-C5-O7-H21 80°; S2-C5-C8-C9 -62°; C5-C8-C9-C10 -63°	0.031
5	C1-S2-C5-N6 -54°; S2-C5-N6-H19 69°; S2-C5-O7-H21 54°; S2-C5-C8-C9 -174°; C5-C8-C9-C10 179°	0.074

CS(=O)(=O)[C@@](N)(O)CCl:

conformer	shape	ΔE (eV)
1	C1-S2-C5-N6 -158°; S2-C5-N6-H13 46°; S2-C5-O7-H15 -166°; S2-C5-C8-Cl9 -174°	0.000
2	C1-S2-C5-N6 45°; S2-C5-N6-H13 67°; S2-C5-O7-H15 -50°; S2-C5-C8-Cl9 176°; hydrogen bond O7-H···O3 2.29 Å	0.004
3	C1-S2-C5-N6 -44°; S2-C5-N6-H13 90°; S2-C5-O7-H15 43°; S2-C5-C8-Cl9 -179°; hydrogen bond O7-H···O4 2.18 Å	0.013
4	C1-S2-C5-N6 33°; S2-C5-N6-H13 140°; S2-C5-O7-H15 -34°; S2-C5-C8-Cl9 75°; hydrogen bond O7-H···O3 2.01 Å	0.032
5	C1-S2-C5-N6 81°; S2-C5-N6-H13 50°; S2-C5-O7-H15 55°; S2-C5-C8-Cl9 -64°	0.061